Conformers (calculated, isolated molecules, atoms numbered as in the SMILES, hydrogens last, machine-learned potential, ±0.4 kJ/mol):

C=Cc1ccccc1S[C@@H]1CO[C@@H]2CCCC[C@H]21

| conformer | shape | relative energy (kJ/mol) |
| --- | --- | --- |
| 1 | C1-C2-C3-C4 30°; C7-C8-S9-C10 -114°; C8-S9-C10-C11 -176°; O12 on C13 equatorial; C10 on C18 equatorial | 0.0 |
| 2 | C1-C2-C3-C4 -30°; C7-C8-S9-C10 111°; C8-S9-C10-C11 -67°; O12 on C13 equatorial; C10 on C18 equatorial | 1.6 |
| 3 | C1-C2-C3-C4 -30°; C7-C8-S9-C10 85°; C8-S9-C10-C11 -175°; O12 on C13 equatorial; C10 on C18 equatorial | 2.5 |
| 4 | C1-C2-C3-C4 25°; C7-C8-S9-C10 66°; C8-S9-C10-C11 -168°; O12 on C13 equatorial; C10 on C18 equatorial | 4.6 |
| 5 | C1-C2-C3-C4 23°; C7-C8-S9-C10 83°; C8-S9-C10-C11 60°; O12 on C13 equatorial; C10 on C18 equatorial | 4.8 |

C=Cc1ccccc1S[C@@H]1CO[C@H]2CCCC[C@H]21

| conformer | shape | relative energy (kJ/mol) |
| --- | --- | --- |
| 1 | C1-C2-C3-C4 -31°; C7-C8-S9-C10 112°; C8-S9-C10-C11 -60°; O12 on C13 axial; C10 on C18 equatorial | 0.0 |
| 2 | C1-C2-C3-C4 26°; C7-C8-S9-C10 66°; C8-S9-C10-C11 179°; O12 on C13 axial; C10 on C18 equatorial | 1.1 |
| 3 | C1-C2-C3-C4 25°; C7-C8-S9-C10 -74°; C8-S9-C10-C11 -61°; O12 on C13 axial; C10 on C18 equatorial | 4.8 |
| 4 | C1-C2-C3-C4 -26°; C7-C8-S9-C10 87°; C8-S9-C10-C11 67°; O12 on C13 axial; C10 on C18 equatorial | 5.9 |
| 5 | C1-C2-C3-C4 -27°; C7-C8-S9-C10 88°; C8-S9-C10-C11 60°; O12 on C13 equatorial; C10 on C18 axial | 7.2 |

C=Cc1ccccc1Sc1cc2ncncc2c2c1CCN2

| conformer | shape | relative energy (kJ/mol) |
| --- | --- | --- |
| 1 | C1-C2-C3-C4 27°; C7-C8-S9-C10 -109°; C8-S9-C10-C11 8° | 0.0 |
| 2 | C1-C2-C3-C4 30°; C7-C8-S9-C10 -109°; C8-S9-C10-C11 7° | 0.1 |
| 3 | C1-C2-C3-C4 33°; C7-C8-S9-C10 -129°; C8-S9-C10-C11 -140° | 0.2 |
| 4 | C1-C2-C3-C4 33°; C7-C8-S9-C10 -128°; C8-S9-C10-C11 -136° | 3.2 |
| 5 | C1-C2-C3-C4 26°; C7-C8-S9-C10 -49°; C8-S9-C10-C11 130° | 3.8 |

C=Cc1cccn1CCO

| conformer | shape | relative energy (kJ/mol) |
| --- | --- | --- |
| 1 | C1-C2-C3-C4 -18°; C6-N7-C8-C9 94°; N7-C8-C9-O10 -61°; C8-C9-O10-H21 60° | 0.0 |
| 2 | C1-C2-C3-C4 16°; C6-N7-C8-C9 -97°; N7-C8-C9-O10 180°; C8-C9-O10-H21 180° | 7.4 |
| 3 | C1-C2-C3-C4 21°; C6-N7-C8-C9 86°; N7-C8-C9-O10 70°; C8-C9-O10-H21 -164° | 9.1 |
| 4 | C1-C2-C3-C4 -14°; C6-N7-C8-C9 99°; N7-C8-C9-O10 178°; C8-C9-O10-H21 74° | 9.3 |
| 5 | C1-C2-C3-C4 13°; C6-N7-C8-C9 -95°; N7-C8-C9-O10 177°; C8-C9-O10-H21 75° | 9.3 |

C=Cc1cccnc1CCO[C@@H](N)c1nncnc1C(=O)O

| conformer | shape | relative energy (kJ/mol) |
| --- | --- | --- |
| 1 | C1-C2-C3-C4 -32°; N7-C8-C9-C10 -73°; C8-C9-C10-O11 -69°; C9-C10-O11-C12 148°; C10-O11-C12-N13 149°; hydrogen bond N13-H···O21 1.99 Å | 0.0 |
| 2 | C1-C2-C3-C4 -17°; N7-C8-C9-C10 80°; C8-C9-C10-O11 68°; C9-C10-O11-C12 92°; C10-O11-C12-N13 80°; hydrogen bond N13-H···O21 2.07 Å; hydrogen bond O22-H···N18 1.99 Å | 2.9 |
| 3 | C1-C2-C3-C4 33°; N7-C8-C9-C10 -105°; C8-C9-C10-O11 60°; C9-C10-O11-C12 73°; C10-O11-C12-N13 142°; hydrogen bond O22-H···N13 1.75 Å | 3.5 |
| 4 | C1-C2-C3-C4 38°; N7-C8-C9-C10 27°; C8-C9-C10-O11 66°; C9-C10-O11-C12 88°; C10-O11-C12-N13 80°; hydrogen bond O22-H···N18 1.96 Å | 4.6 |
| 5 | C1-C2-C3-C4 -28°; N7-C8-C9-C10 101°; C8-C9-C10-O11 -177°; C9-C10-O11-C12 -175°; C10-O11-C12-N13 75° | 6.4 |

C=Cc1ccn(CNCO[C@@H]2NC[C@@H](S)N2)c1

| conformer | shape | relative energy (kJ/mol) |
| --- | --- | --- |
| 1 | C1-C2-C3-C4 0°; C5-N6-C7-N8 76°; N6-C7-N8-C9 58°; C7-N8-C9-O10 71°; N8-C9-O10-C11 73° | 0.0 |
| 2 | C1-C2-C3-C4 1°; C5-N6-C7-N8 56°; N6-C7-N8-C9 -172°; C7-N8-C9-O10 -59°; N8-C9-O10-C11 -178° | 6.2 |
| 3 | C1-C2-C3-C4 176°; C5-N6-C7-N8 99°; N6-C7-N8-C9 -50°; C7-N8-C9-O10 -68°; N8-C9-O10-C11 162° | 9.6 |
| 4 | C1-C2-C3-C4 176°; C5-N6-C7-N8 58°; N6-C7-N8-C9 -171°; C7-N8-C9-O10 -58°; N8-C9-O10-C11 180° | 10.7 |
| 5 | C1-C2-C3-C4 -1°; C5-N6-C7-N8 71°; N6-C7-N8-C9 57°; C7-N8-C9-O10 163°; N8-C9-O10-C11 71° | 11.1 |